Vibrations, calculated (isolated molecules, harmonic)

**O=C(C[C@]1(O)C[C@H](O)CC[C@H]1Sc1cocn1)[C@@H]1CCCO1, C15H21NO5S**

Vibrational wavenumbers, cm⁻¹: 14, 35, 40, 49, 58, 86, 93, 99, 117, 154, 175, 185, 220, 231, 249, 267, 274, 286, 294, 310, 350, 377, 386, 413, 460, 470, 490, 505, 531, 563, 589, 598, 609, 629, 662, 692, 710, 743, 791, 805, 836, 854, 867, 885, 892, 908, 928, 930, 942, 948, 966, 973, 974, 984, 1017, 1044, 1050, 1080, 1087, 1090, 1108, 1119, 1121, 1141, 1147, 1164, 1177, 1184, 1201, 1212, 1218, 1232, 1240, 1253, 1268, 1272, 1282, 1305, 1312, 1317, 1331, 1333, 1339, 1342, 1353, 1355, 1366, 1378, 1394, 1407, 1423, 1456, 1480, 1488, 1489, 1492, 1505, 1510, 1535, 1556, 1575, 1755, 3017, 3025, 3033, 3036, 3045, 3047, 3054, 3063, 3072, 3085, 3092, 3099, 3105, 3113, 3121, 3132, 3144, 3284, 3308, 3638, 3835
Zero-point energy: 935 kJ/mol
Entropy at 298.15 K (vibrations below 60 cm^-1 counted as 60): 624.8 J/(mol K)
Rotational constants (GHz): 0.289, 0.251, 0.162

**O=C(C[C@]1(O)C[C@H](O)CC[C@@H]1Sc1cocn1)[C@@H]1CCCO1, C15H21NO5S**

Vibrational wavenumbers, cm⁻¹: 7, 29, 38, 52, 58, 74, 78, 91, 102, 157, 187, 197, 227, 231, 254, 263, 277, 298, 303, 331, 336, 365, 421, 433, 440, 461, 493, 505, 518, 554, 600, 601, 627, 639, 666, 690, 727, 752, 784, 797, 833, 849, 863, 864, 888, 900, 923, 925, 937, 951, 955, 962, 972, 980, 1019, 1054, 1057, 1067, 1089, 1090, 1106, 1117, 1127, 1133, 1141, 1156, 1166, 1178, 1188, 1209, 1225, 1227, 1240, 1246, 1253, 1264, 1286, 1305, 1308, 1319, 1321, 1329, 1337, 1343, 1356, 1358, 1374, 1385, 1396, 1404, 1438, 1448, 1461, 1482, 1484, 1490, 1506, 1512, 1529, 1554, 1574, 1741, 3014, 3026, 3031, 3035, 3045, 3046, 3054, 3068, 3078, 3090, 3090, 3092, 3102, 3120, 3129, 3133, 3148, 3281, 3307, 3699, 3840
Zero-point energy: 935 kJ/mol
Entropy at 298.15 K (vibrations below 60 cm^-1 counted as 60): 626.7 J/(mol K)
Rotational constants (GHz): 0.339, 0.225, 0.161

**O=C(C[C@]1(OC(F)(F)F)CCCN1)c1ccn[nH]1, C10H12F3N3O2**

Vibrational wavenumbers, cm⁻¹: 19, 40, 47, 49, 84, 90, 109, 159, 174, 177, 197, 260, 292, 328, 343, 382, 450, 508, 516, 542, 566, 612, 617, 642, 667, 673, 701, 714, 757, 771, 803, 808, 835, 885, 899, 914, 935, 946, 952, 980, 988, 1020, 1059, 1085, 1095, 1107, 1139, 1154, 1180, 1203, 1207, 1243, 1253, 1263, 1271, 1278, 1312, 1325, 1335, 1345, 1352, 1385, 1415, 1459, 1467, 1480, 1487, 1493, 1510, 1542, 1588, 1740, 3036, 3057, 3081, 3087, 3094, 3106, 3134, 3176, 3260, 3276, 3595, 3658
Zero-point energy: 603 kJ/mol
Entropy at 298.15 K (vibrations below 60 cm^-1 counted as 60): 540.1 J/(mol K)
Rotational constants (GHz): 0.743, 0.275, 0.239

**O=C(C[C@]1(OC(F)(F)F)N[C@H](CCO)[C@H](O)[C@@H]1Cl)c1ncc[nH]1, C12H15ClF3N3O4**

Vibrational wavenumbers, cm⁻¹: 25, 30, 46, 57, 62, 73, 93, 94, 124, 144, 150, 162, 180, 191, 206, 217, 251, 283, 314, 318, 357, 389, 406, 412, 441, 453, 484, 506, 524, 537, 582, 602, 614, 625, 638, 674, 684, 698, 707, 740, 764, 779, 792, 821, 824, 861, 884, 899, 932, 938, 941, 965, 976, 980, 1007, 1053, 1070, 1089, 1102, 1107, 1137, 1148, 1152, 1177, 1183, 1187, 1193, 1222, 1240, 1252, 1268, 1278, 1291, 1302, 1326, 1330, 1347, 1358, 1364, 1395, 1405, 1425, 1430, 1432, 1461, 1464, 1472, 1473, 1497, 1515, 1552, 1574, 1734, 3008, 3020, 3037, 3062, 3078, 3089, 3093, 3126, 3152, 3263, 3288, 3475, 3649, 3770, 3782
Zero-point energy: 756 kJ/mol
Entropy at 298.15 K (vibrations below 60 cm^-1 counted as 60): 637.8 J/(mol K)
Rotational constants (GHz): 0.263, 0.230, 0.176

**O=C(C[C@]1(OC(F)(F)F)N[C@H](CCO)[C@@H](O)[C@H]1Cl)c1ncc[nH]1, C12H15ClF3N3O4**

Vibrational wavenumbers, cm⁻¹: 21, 24, 48, 60, 76, 79, 91, 97, 123, 135, 161, 178, 195, 211, 224, 236, 243, 260, 278, 303, 329, 365, 390, 398, 418, 448, 458, 506, 522, 544, 552, 564, 608, 621, 627, 631, 663, 671, 687, 705, 740, 748, 788, 812, 839, 864, 892, 915, 928, 934, 940, 966, 977, 1008, 1038, 1058, 1079, 1094, 1097, 1105, 1134, 1140, 1175, 1184, 1186, 1191, 1198, 1220, 1243, 1260, 1273, 1282, 1291, 1304, 1322, 1328, 1337, 1359, 1374, 1380, 1404, 1412, 1437, 1441, 1445, 1458, 1470, 1475, 1490, 1501, 1521, 1568, 1708, 3005, 3032, 3045, 3055, 3074, 3075, 3094, 3145, 3148, 3265, 3288, 3577, 3650, 3772, 3795
Zero-point energy: 754 kJ/mol
Entropy at 298.15 K (vibrations below 60 cm^-1 counted as 60): 637.7 J/(mol K)
Rotational constants (GHz): 0.311, 0.191, 0.175